**Calculated proton affinities (isolated molecules, 298.15 K, ±0.02 eV)**

COCCCC(Br)c1ccco1

ion formed: atom; proton affinity (eV)
C[OH+]CCCC(Br)c1ccco1: O; 8.893

NC(F)C(=O)NCc1ccccc1

NC(F)C(=[OH+])NCc1ccccc1: O; 9.372
[NH3+]C(F)C(=O)NCc1ccccc1: N; 9.139

CCOc1ccccc1C

CC[OH+]c1ccccc1C: O; 8.356